# Bond lengths and angles of C=C[C@H]1CCC1=O (calculated, gas phase, atoms numbered as in the SMILES, hydrogens last)

bond: length (Å)
C1=C2: 1.332
C2-C3: 1.485
C3-C4: 1.558
C4-C5: 1.551
C5-C6: 1.526
C6=O7: 1.197
C6-C3: 1.541

angle: value (degrees)
C1-C2-C3: 124.3
C2-C3-C4: 119.9
C2-C3-C6: 118.2
C4-C3-C6: 86.2
C3-C4-C5: 90.7
C4-C5-C6: 87.0
C5-C6-O7: 134.0
C5-C6-C3: 92.3
O7-C6-C3: 133.2